## Computed reaction energies (gas phase, 298.15 K, ±3 kJ/mol)

| reaction | type | heat of reaction (kJ/mol) |
| --- | --- | --- |
| CN(C)CCS(C)=O + ClCl ⇌ CN(C)C(Cl)CS(C)=O + Cl | chlorination of a saturated carbon | -148 |
| CN(C)CCS(C)=O + C ⇌ CCN(C)C + CS(C)=O | exchange of groups with methane | 14 |
| COC(C)=NCC(C)=O + NO ⇌ COC(C)=NCC(C)=NO + O | oxime formation | -47 |
| COC(C)=NCC(C)=O + ClCl ⇌ CC(=O)CN=C(C)OCCl + Cl | chlorination of a saturated carbon | -121 |
| COC1CSCN1 + ClCl ⇌ COC1(Cl)CSCN1 + Cl | chlorination of a saturated carbon | -138 |
| COC1CSCN1 + OO ⇌ COC1CS(=O)CN1 + O | oxidation of the sulfur atom with hydrogen peroxide | -222 |
| CC(CO)CC(F)(F)F + C ⇌ CC(C)CO + CC(F)(F)F | exchange of groups with methane | 6 |
| CC(CO)CC(F)(F)F + C ⇌ CC + OCCCC(F)(F)F | exchange of groups with methane | 14 |
| OCCSCC(F)(F)F ⇌ O=CCSCC(F)(F)F + [H][H] | loss of hydrogen from the alcohol | 74 |
| OCCSCC(F)(F)F + OO ⇌ O=S(CCO)CC(F)(F)F + O | oxidation of the sulfur atom with hydrogen peroxide | -208 |
| CNC1CCCCC1C + ClCl ⇌ CNC1CCCC(Cl)C1C + Cl | chlorination of a saturated carbon | -133 |
| CNC1CCCCC1C + ClCl ⇌ CNC1CCCCC1CCl + Cl | chlorination of a saturated carbon | -123 |